Bond dissociation enthalpy by substituent, computed (isolated molecules, 298.15 K, ±0.5 kcal/mol):

substituent     molecule                  product                            bond dissociation enthalpy (kcal/mol)
2-furyl         ClC(CCc1ccco1)C1CC1       ClC(C[CH]c1ccco1)C1CC1 + [H]       85.9
4-chlorophenyl  Clc1ccc(CCC(Cl)C2CC2)cc1  Clc1ccc([CH]CC(Cl)C2CC2)cc1 + [H]  88.9
nitro           O=[N+]([O-])CCC(Cl)C1CC1  O=[N+]([O-])[CH]CC(Cl)C1CC1 + [H]  96.9
chloro          ClCCC(Cl)C1CC1            Cl[CH]CC(Cl)C1CC1 + [H]            98.2
methyl          CCCC(Cl)C1CC1             C[CH]CC(Cl)C1CC1 + [H]             98.9
H               CCC(Cl)C1CC1              [CH2]CC(Cl)C1CC1 + [H]             101.7

substituent    molecule              product                       bond dissociation enthalpy (kcal/mol)
mercapto       CC(=O)CC(O)CS         CC(=O)C[C](O)CS + [H]         91.8
tert-butyl     CC(=O)CC(O)CC(C)(C)C  CC(=O)C[C](O)CC(C)(C)C + [H]  92.3
acetyl         CC(=O)CC(O)CC(C)=O    CC(=O)C[C](O)CC(C)=O + [H]    92.7
H              CC(=O)CC(C)O          C[C](O)CC(C)=O + [H]          93.5
vinyl          C=CCC(O)CC(C)=O       C=CC[C](O)CC(C)=O + [H]       93.6
hydroxymethyl  CC(=O)CC(O)CCO        CC(=O)C[C](O)CCO + [H]        94.1
cyano          CC(=O)CC(O)CC#N       CC(=O)C[C](O)CC#N + [H]       94.2

substituent        molecule               product                     bond dissociation enthalpy (kcal/mol)
dimethylphosphino  CP(C)COC(=O)CF         CP(C)C[O] + O=[C]CF         91.9
fluoro             O=C(CF)OCF             O=[C]CF + [O]CF             93.7
bromo              O=C(CF)OCBr            O=[C]CF + [O]CBr            94.9
chloro             O=C(CF)OCCl            O=[C]CF + [O]CCl            95.0
acetoxy            CC(=O)OCOC(=O)CF       CC(=O)OC[O] + O=[C]CF       95.8
methoxy            COCOC(=O)CF            COC[O] + O=[C]CF            96.3
methylthio         CSCOC(=O)CF            CSC[O] + O=[C]CF            96.6
nitro              O=C(CF)OC[N+](=O)[O-]  O=[C]CF + [O]C[N+](=O)[O-]  97.7
carbamoyl          NC(=O)COC(=O)CF        NC(=O)C[O] + O=[C]CF        97.8
hydroxy            O=C(CF)OCO             O=[C]CF + [O]CO             98.4
methylsulfonyl     CS(=O)(=O)COC(=O)CF    CS(=O)(=O)C[O] + O=[C]CF    98.6
acetyl             CC(=O)COC(=O)CF        CC(=O)C[O] + O=[C]CF        98.7
mercapto           O=C(CF)OCS             O=[C]CF + [O]CS             98.7
trifluoromethyl    O=C(CF)OCC(F)(F)F      O=[C]CF + [O]CC(F)(F)F      98.7
cyano              N#CCOC(=O)CF           N#CC[O] + O=[C]CF           98.8
amino              NCOC(=O)CF             NC[O] + O=[C]CF             98.9
tert-butyl         CC(C)(C)COC(=O)CF      CC(C)(C)C[O] + O=[C]CF      99.2
ethynyl            C#CCOC(=O)CF           C#CC[O] + O=[C]CF           99.2
formyl             O=CCOC(=O)CF           [O]CC=O + O=[C]CF           99.3
dimethylamino      CN(C)COC(=O)CF         CN(C)C[O] + O=[C]CF         99.4
hydroxymethyl      O=C(CF)OCCO            O=[C]CF + [O]CCO            99.4
isopropyl          CC(C)COC(=O)CF         CC(C)C[O] + O=[C]CF         99.5
cyclopropyl        O=C(CF)OCC1CC1         O=[C]CF + [O]CC1CC1         99.6
vinyl              C=CCOC(=O)CF           C=CC[O] + O=[C]CF           99.6
phenyl             O=C(CF)OCc1ccccc1      O=[C]CF + [O]Cc1ccccc1      99.6
ethyl              CCCOC(=O)CF            CCC[O] + O=[C]CF            99.7
aminomethyl        NCCOC(=O)CF            NCC[O] + O=[C]CF            99.7
H                  COC(=O)CF              C[O] + O=[C]CF              99.7
methyl             CCOC(=O)CF             CC[O] + O=[C]CF             99.8
benzyl             O=C(CF)OCCc1ccccc1     O=[C]CF + [O]CCc1ccccc1     99.8
4-fluorophenyl     O=C(CF)OCc1ccc(F)cc1   O=[C]CF + [O]Cc1ccc(F)cc1   99.9
carboxy            O=C(O)COC(=O)CF        [O]CC(=O)O + O=[C]CF        100.3
acetamido          CC(=O)NCOC(=O)CF       CC(=O)NC[O] + O=[C]CF       100.4
methoxycarbonyl    COC(=O)COC(=O)CF       COC(=O)C[O] + O=[C]CF       101.2